Torsional profiles of NC[SiH3], computed (isolated molecules, the rest relaxed at each angle, atoms numbered as in the SMILES, hydrogens last, ±0.1 kcal/mol):

H4-N1-C2-Si3 angle (degrees)	energy (kcal/mol)
0	2.2
30	1.2
60	0.0
90	0.8
120	2.1
150	0.9
180	0.0
210	0.9
240	2.1
270	0.8
300	0.0
330	1.2